# Conformers (computed, isolated molecules, atoms numbered as in the SMILES, hydrogens last, ±0.1 kcal/mol)

## CCO[C@@H]1[C@H]2CCN[C@H]21

{"conformer": "1", "shape": "C1-C2-O3-C4 179°; C2-O3-C4-C5 -81°", "energy_above_the_lowest_kcal_per_mol": 0.00}
{"conformer": "2", "shape": "C1-C2-O3-C4 -179°; C2-O3-C4-C5 153°", "energy_above_the_lowest_kcal_per_mol": 0.52}
{"conformer": "3", "shape": "C1-C2-O3-C4 -71°; C2-O3-C4-C5 -76°", "energy_above_the_lowest_kcal_per_mol": 0.88}
{"conformer": "4", "shape": "C1-C2-O3-C4 -178°; C2-O3-C4-C5 153°", "energy_above_the_lowest_kcal_per_mol": 0.92}
{"conformer": "5", "shape": "C1-C2-O3-C4 72°; C2-O3-C4-C5 -95°", "energy_above_the_lowest_kcal_per_mol": 1.40}

## CCO[C@@H]1[C@@H]2CCOC[C@H]2[C@](NC(C)=O)(S(C)(=O)=O)[C@H]1NC(C)=O

{"conformer": "1", "shape": "C1-C2-O3-C4 -179°; C2-O3-C4-C5 -96°; C10-C11-N12-C13 104°; C11-N12-C13-C14 175°; C10-C11-S16-C17 -58°; C4 on C5 equatorial; C11 on C10 equatorial; hydrogen bond N21-H···O15 2.03 Å", "energy_above_the_lowest_kcal_per_mol": 0.00}
{"conformer": "2", "shape": "C1-C2-O3-C4 -72°; C2-O3-C4-C5 -138°; C10-C11-N12-C13 100°; C11-N12-C13-C14 -180°; C10-C11-S16-C17 -59°; C4 on C5 equatorial; C11 on C10 equatorial; hydrogen bond N21-H···O15 2.02 Å", "energy_above_the_lowest_kcal_per_mol": 0.53}
{"conformer": "3", "shape": "C1-C2-O3-C4 -176°; C2-O3-C4-C5 -174°; C10-C11-N12-C13 59°; C11-N12-C13-C14 173°; C10-C11-S16-C17 48°; C4 on C5 equatorial; C11 on C10 equatorial; hydrogen bond N12-H···O19 2.07 Å; hydrogen bond N21-H···O15 2.08 Å", "energy_above_the_lowest_kcal_per_mol": 1.44}
{"conformer": "4", "shape": "C1-C2-O3-C4 85°; C2-O3-C4-C5 -165°; C10-C11-N12-C13 58°; C11-N12-C13-C14 179°; C10-C11-S16-C17 -75°; C4 on C5 equatorial; C11 on C10 equatorial; hydrogen bond N12-H···O18 2.12 Å; hydrogen bond N21-H···O15 2.02 Å", "energy_above_the_lowest_kcal_per_mol": 1.65}
{"conformer": "5", "shape": "C1-C2-O3-C4 174°; C2-O3-C4-C5 -172°; C10-C11-N12-C13 -172°; C11-N12-C13-C14 155°; C10-C11-S16-C17 -150°; C4 on C5 equatorial; C11 on C10 equatorial; hydrogen bond N21-H···O15 1.96 Å", "energy_above_the_lowest_kcal_per_mol": 1.85}

## CCO[C@@H]1[C@@H]2CN(C(N)=O)CC[C@@H]2O[C@@H]1C(F)F

{"conformer": "1", "shape": "C1-C2-O3-C4 -82°; C2-O3-C4-C5 -74°; C6-N7-C8-N9 171°; N7-C8-N9-H28 165°; O14-C15-C16-F17 68°", "energy_above_the_lowest_kcal_per_mol": 0.00}
{"conformer": "2", "shape": "C1-C2-O3-C4 177°; C2-O3-C4-C5 -105°; C6-N7-C8-N9 -172°; N7-C8-N9-H28 -166°; O14-C15-C16-F17 70°", "energy_above_the_lowest_kcal_per_mol": 0.20}
{"conformer": "3", "shape": "C1-C2-O3-C4 -82°; C2-O3-C4-C5 -100°; C6-N7-C8-N9 -173°; N7-C8-N9-H28 -28°; O14-C15-C16-F17 67°", "energy_above_the_lowest_kcal_per_mol": 1.06}
{"conformer": "4", "shape": "C1-C2-O3-C4 75°; C2-O3-C4-C5 -128°; C6-N7-C8-N9 -172°; N7-C8-N9-H28 -28°; O14-C15-C16-F17 -175°", "energy_above_the_lowest_kcal_per_mol": 1.25}
{"conformer": "5", "shape": "C1-C2-O3-C4 -84°; C2-O3-C4-C5 -81°; C6-N7-C8-N9 -173°; N7-C8-N9-H28 -167°; O14-C15-C16-F17 169°", "energy_above_the_lowest_kcal_per_mol": 1.50}

## CCO[C@@H]1[C@@H]2CN(C(N)=O)CC[C@H]2O[C@@H]1C(F)F

{"conformer": "1", "shape": "C1-C2-O3-C4 178°; C2-O3-C4-C5 -115°; C6-N7-C8-N9 -28°; N7-C8-N9-H28 -36°; O14-C15-C16-F17 -178°", "energy_above_the_lowest_kcal_per_mol": 0.00}
{"conformer": "2", "shape": "C1-C2-O3-C4 178°; C2-O3-C4-C5 -102°; C6-N7-C8-N9 24°; N7-C8-N9-H28 168°; O14-C15-C16-F17 64°", "energy_above_the_lowest_kcal_per_mol": 0.65}
{"conformer": "3", "shape": "C1-C2-O3-C4 -83°; C2-O3-C4-C5 -100°; C6-N7-C8-N9 -175°; N7-C8-N9-H28 -167°; O14-C15-C16-F17 179°", "energy_above_the_lowest_kcal_per_mol": 0.80}
{"conformer": "4", "shape": "C1-C2-O3-C4 75°; C2-O3-C4-C5 -129°; C6-N7-C8-N9 23°; N7-C8-N9-H28 167°; O14-C15-C16-F17 64°", "energy_above_the_lowest_kcal_per_mol": 1.26}

## CCO[C@@H]1[C@@H]2CNC[C@@H](NC(C)=O)[C@@H]21

{"conformer": "1", "shape": "C1-C2-O3-C4 -174°; C2-O3-C4-C5 161°; C8-C9-N10-C11 -151°; C9-N10-C11-C12 -180°", "energy_above_the_lowest_kcal_per_mol": 0.00}
{"conformer": "2", "shape": "C1-C2-O3-C4 -179°; C2-O3-C4-C5 157°; C8-C9-N10-C11 -79°; C9-N10-C11-C12 -180°", "energy_above_the_lowest_kcal_per_mol": 2.26}
{"conformer": "3", "shape": "C1-C2-O3-C4 -70°; C2-O3-C4-C5 175°; C8-C9-N10-C11 -79°; C9-N10-C11-C12 179°", "energy_above_the_lowest_kcal_per_mol": 3.42}
{"conformer": "4", "shape": "C1-C2-O3-C4 70°; C2-O3-C4-C5 -105°; C8-C9-N10-C11 68°; C9-N10-C11-C12 -179°", "energy_above_the_lowest_kcal_per_mol": 3.51}

## CCO[C@@H]1C[C@@H](B(O)O)CCCN1

{"conformer": "1", "shape": "C1-C2-O3-C4 173°; C2-O3-C4-C5 -172°; C5-C6-B7-O8 31°; C6-B7-O8-H23 177°; C6-B7-O9-H24 4°", "energy_above_the_lowest_kcal_per_mol": 0.00}
{"conformer": "2", "shape": "C1-C2-O3-C4 -178°; C2-O3-C4-C5 -167°; C5-C6-B7-O8 105°; C6-B7-O8-H23 3°; C6-B7-O9-H24 177°", "energy_above_the_lowest_kcal_per_mol": 0.63}
{"conformer": "3", "shape": "C1-C2-O3-C4 171°; C2-O3-C4-C5 -173°; C5-C6-B7-O8 176°; C6-B7-O8-H23 178°; C6-B7-O9-H24 -179°", "energy_above_the_lowest_kcal_per_mol": 2.78}
{"conformer": "4", "shape": "C1-C2-O3-C4 83°; C2-O3-C4-C5 -163°; C5-C6-B7-O8 -153°; C6-B7-O8-H23 4°; C6-B7-O9-H24 178°", "energy_above_the_lowest_kcal_per_mol": 3.04}
{"conformer": "5", "shape": "C1-C2-O3-C4 -176°; C2-O3-C4-C5 -166°; C5-C6-B7-O8 -158°; C6-B7-O8-H23 -177°; C6-B7-O9-H24 178°", "energy_above_the_lowest_kcal_per_mol": 3.43}